**Geometry and vibrations (computed, gas phase, Å, at the energy minimum)**

N#C[C@H]1C[C@H](C(=O)N[C@@H]2SCC[C@@H]2OC(F)(F)F)c2ccnnc21, C14H13F3N4O2S

Vibrational wavenumbers, cm⁻¹: 9, 19, 32, 38, 45, 59, 71, 86, 97, 108, 140, 165, 181, 206, 234, 242, 254, 314, 323, 356, 383, 399, 433, 462, 465, 474, 503, 523, 546, 578, 584, 609, 625, 640, 651, 681, 704, 713, 727, 755, 774, 817, 854, 856, 866, 871, 894, 902, 940, 970, 985, 995, 1000, 1019, 1027, 1042, 1056, 1065, 1080, 1108, 1141, 1175, 1177, 1184, 1191, 1200, 1208, 1213, 1231, 1241, 1269, 1278, 1307, 1308, 1312, 1322, 1328, 1338, 1358, 1368, 1395, 1423, 1425, 1454, 1481, 1500, 1500, 1531, 1600, 1636, 1753, 2291, 3035, 3062, 3084, 3086, 3107, 3109, 3116, 3121, 3147, 3148, 3190, 3205, 3623
Zero-point energy: 710 kJ/mol
Entropy at 298.15 K (vibrations below 60 cm^-1 counted as 60): 641.1 J/(mol K)
Rotational constants (GHz): 0.370, 0.134, 0.108

37
N#C[C@H]1C[C@H](C(=O)N[C@@H]2SCC[C@@H]2OC(F)(F)F)c2ccnnc21 C14H13F3N4O2S
N -1.481 -3.519 3.864
C -0.640 -2.730 3.780
C 0.413 -1.722 3.610
C 0.871 -1.637 2.136
C -0.070 -0.615 1.475
C 0.590 0.149 0.341
O 1.783 0.382 0.309
N -0.276 0.617 -0.600
C 0.222 1.297 -1.765
S -1.070 2.362 -2.492
C -0.733 1.823 -4.200
C 0.644 1.168 -4.163
C 0.684 0.360 -2.886
O -0.282 -0.708 -2.995
C 0.213 -1.947 -2.894
F 0.786 -2.175 -1.704
F 1.143 -2.204 -3.820
F -0.779 -2.804 -3.046
C -0.428 0.291 2.628
C -0.945 1.561 2.684
C -1.127 2.079 3.971
N -0.836 1.434 5.098
N -0.336 0.194 5.037
C -0.147 -0.334 3.844
H 1.227 -1.950 4.295
H 0.860 -2.602 1.635
H 1.880 -1.230 2.101
H -0.978 -1.104 1.110
H -1.202 0.226 -0.659
H 1.072 1.897 -1.450
H -0.759 2.693 -4.850
H -1.496 1.115 -4.514
H 0.822 0.540 -5.034
H 1.423 1.930 -4.115
H 1.664 -0.051 -2.653
H -1.189 2.141 1.805
H -1.523 3.074 4.116

N#C[C@H]1C[C@@H](C(=O)N[C@H]2SCC[C@H]2OC(F)(F)F)c2ccnnc21, C14H13F3N4O2S

Vibrational wavenumbers, cm⁻¹: 12, 24, 34, 39, 51, 54, 66, 77, 92, 126, 143, 165, 179, 208, 232, 270, 277, 310, 334, 355, 377, 413, 437, 453, 462, 475, 482, 512, 556, 577, 593, 615, 620, 639, 651, 667, 700, 706, 730, 758, 784, 795, 848, 856, 857, 887, 894, 909, 940, 951, 976, 996, 998, 999, 1022, 1045, 1055, 1068, 1075, 1108, 1151, 1172, 1178, 1181, 1187, 1201, 1203, 1217, 1227, 1249, 1263, 1282, 1297, 1309, 1310, 1326, 1327, 1339, 1348, 1359, 1382, 1420, 1421, 1452, 1480, 1498, 1501, 1538, 1599, 1636, 1739, 2291, 3062, 3079, 3084, 3096, 3104, 3108, 3114, 3120, 3145, 3148, 3190, 3204, 3630
Zero-point energy: 710 kJ/mol
Entropy at 298.15 K (vibrations below 60 cm^-1 counted as 60): 638.4 J/(mol K)
Rotational constants (GHz): 0.327, 0.178, 0.154

37
N#C[C@H]1C[C@@H](C(=O)N[C@H]2SCC[C@H]2OC(F)(F)F)c2ccnnc21 C14H13F3N4O2S
N -0.831 -0.235 3.913
C -1.121 0.760 3.399
C -1.444 2.014 2.709
C -0.178 2.688 2.128
C -0.028 2.120 0.695
C 0.943 0.938 0.690
O 2.124 1.119 0.925
N 0.421 -0.284 0.435
C 1.278 -1.432 0.329
S 0.359 -2.965 0.694
C 1.023 -3.855 -0.751
C 2.256 -3.072 -1.189
C 1.879 -1.614 -1.069
O 0.840 -1.343 -2.040
C 1.096 -0.370 -2.916
F 0.057 -0.260 -3.729
F 1.286 0.823 -2.330
F 2.186 -0.608 -3.651
C -1.445 1.797 0.323
C -2.054 1.552 -0.886
C -3.426 1.279 -0.828
N -4.146 1.246 0.292
N -3.549 1.476 1.468
C -2.255 1.736 1.460
H -1.983 2.658 3.401
H 0.713 2.520 2.725
H -0.362 3.759 2.068
H 0.421 2.856 0.029
H -0.538 -0.387 0.152
H 2.091 -1.299 1.039
H 1.265 -4.871 -0.451
H 0.276 -3.881 -1.541
H 3.089 -3.269 -0.512
H 2.562 -3.319 -2.204
H 2.709 -0.926 -1.219
H -1.526 1.569 -1.830
H -3.989 1.081 -1.728

CCO[C@]1(NC(=O)[C@H]2N[C@H]2CN)C[C@H](N)S[C@@H]2CCC[C@H]21, C14H26N4O2S

Vibrational wavenumbers, cm⁻¹: 32, 40, 51, 61, 67, 74, 89, 96, 102, 123, 141, 168, 200, 212, 221, 234, 251, 254, 262, 274, 280, 314, 344, 367, 380, 397, 410, 419, 448, 483, 497, 520, 592, 605, 640, 655, 678, 698, 766, 768, 806, 817, 829, 840, 852, 872, 891, 910, 910, 922, 938, 952, 978, 993, 997, 1005, 1014, 1025, 1032, 1050, 1087, 1091, 1102, 1119, 1122, 1133, 1147, 1155, 1163, 1169, 1172, 1187, 1193, 1209, 1232, 1250, 1263, 1266, 1274, 1279, 1285, 1303, 1311, 1319, 1322, 1331, 1336, 1342, 1351, 1363, 1391, 1398, 1403, 1424, 1430, 1436, 1477, 1490, 1491, 1494, 1502, 1508, 1518, 1521, 1532, 1558, 1659, 1660, 1763, 2986, 3020, 3024, 3034, 3046, 3046, 3053, 3056, 3059, 3068, 3090, 3098, 3110, 3117, 3123, 3125, 3132, 3135, 3142, 3179, 3498, 3499, 3536, 3575, 3584, 3592
Zero-point energy: 1078 kJ/mol
Entropy at 298.15 K (vibrations below 60 cm^-1 counted as 60): 650.2 J/(mol K)
Rotational constants (GHz): 0.300, 0.276, 0.222

47
CCO[C@]1(NC(=O)[C@H]2N[C@H]2CN)C[C@H](N)S[C@@H]2CCC[C@H]21 C14H26N4O2S
C 1.824 4.166 -0.049
C 1.178 2.856 -0.434
O 0.744 2.244 0.769
C 0.271 0.902 0.701
N -0.299 0.560 -0.584
C -1.468 1.020 -1.103
O -2.206 1.832 -0.580
C -1.809 0.443 -2.448
N -0.813 -0.424 -3.102
C -2.091 -0.999 -2.676
C -2.029 -2.054 -1.608
N -3.251 -2.053 -0.809
C -0.766 0.814 1.823
C -1.456 -0.529 1.959
N -2.412 -0.475 3.039
S -0.251 -1.896 2.276
C 0.998 -1.533 1.030
C 2.325 -2.246 1.262
C 3.322 -1.454 0.384
C 2.628 -0.108 0.054
C 1.418 -0.067 0.994
H 2.154 4.700 -0.939
H 2.685 3.992 0.594
H 1.113 4.789 0.488
H 0.323 3.033 -1.091
H 1.890 2.221 -0.967
H 0.248 0.013 -1.231
H -2.366 1.141 -3.057
H -0.796 -0.254 -4.100
H -2.820 -1.189 -3.457
H -1.195 -1.840 -0.944
H -1.816 -3.012 -2.097
H -3.210 -2.791 -0.119
H -4.060 -2.241 -1.388
H -1.529 1.567 1.641
H -0.250 1.059 2.753
H -2.003 -0.762 1.046
H -2.958 -1.324 3.082
H -1.940 -0.365 3.928
H 0.617 -1.821 0.046
H 2.589 -2.162 2.318
H 2.284 -3.304 1.012
H 4.261 -1.296 0.911
H 3.555 -2.000 -0.529
H 3.284 0.748 0.198
H 2.314 -0.102 -0.992
H 1.771 0.199 1.994

CCO[C@]1(NC(=O)[C@H]2N[C@@H]2CN)C[C@H](N)S[C@H]2CCC[C@@H]21, C14H26N4O2S

Vibrational wavenumbers, cm⁻¹: 30, 34, 36, 52, 53, 79, 85, 102, 125, 140, 158, 163, 172, 200, 222, 242, 260, 275, 291, 312, 319, 337, 346, 367, 383, 403, 413, 450, 486, 489, 516, 573, 592, 609, 620, 645, 676, 717, 746, 774, 786, 795, 819, 827, 845, 854, 879, 894, 917, 921, 934, 945, 962, 973, 981, 1004, 1009, 1027, 1029, 1064, 1088, 1098, 1108, 1118, 1131, 1139, 1142, 1147, 1173, 1181, 1184, 1194, 1195, 1209, 1212, 1227, 1254, 1265, 1273, 1278, 1289, 1294, 1315, 1321, 1328, 1334, 1347, 1355, 1361, 1383, 1390, 1397, 1404, 1407, 1412, 1437, 1468, 1490, 1493, 1493, 1494, 1502, 1508, 1520, 1541, 1547, 1658, 1659, 1740, 3031, 3035, 3046, 3047, 3047, 3056, 3057, 3062, 3066, 3077, 3089, 3090, 3097, 3109, 3121, 3128, 3129, 3133, 3134, 3177, 3495, 3500, 3525, 3559, 3582, 3621
Zero-point energy: 1079 kJ/mol
Entropy at 298.15 K (vibrations below 60 cm^-1 counted as 60): 645.3 J/(mol K)
Rotational constants (GHz): 0.435, 0.175, 0.159

47
CCO[C@]1(NC(=O)[C@H]2N[C@@H]2CN)C[C@H](N)S[C@H]2CCC[C@@H]21 C14H26N4O2S
C 1.325 -2.047 3.142
C 1.702 -1.161 1.980
O 0.573 -0.324 1.714
C 0.634 0.495 0.562
N 0.695 -0.411 -0.589
C 0.675 -0.045 -1.889
O 0.796 1.093 -2.315
C 0.461 -1.191 -2.835
N 0.271 -2.528 -2.246
C -0.858 -1.859 -2.897
C -1.439 -2.370 -4.201
N -0.519 -2.836 -5.218
C 1.846 1.434 0.550
C 1.897 2.462 1.681
N 2.171 1.836 2.960
S 0.425 3.567 1.662
C -0.814 2.263 1.690
C -2.245 2.751 1.519
C -3.010 1.458 1.178
C -1.970 0.500 0.541
C -0.660 1.299 0.520
H 2.153 -2.709 3.390
H 0.454 -2.653 2.897
H 1.091 -1.446 4.019
H 1.945 -1.760 1.099
H 2.569 -0.549 2.230
H 0.482 -1.384 -0.421
H 1.026 -1.104 -3.753
H 0.673 -3.221 -2.868
H -1.606 -1.523 -2.188
H -2.042 -1.568 -4.629
H -2.125 -3.187 -3.971
H 0.132 -2.121 -5.509
H 0.000 -3.654 -4.936
H 1.825 1.957 -0.404
H 2.759 0.838 0.583
H 2.717 3.146 1.464
H 2.225 2.548 3.678
H 1.407 1.220 3.209
H -0.734 1.710 2.630
H -2.282 3.451 0.682
H -2.632 3.259 2.401
H -3.847 1.656 0.511
H -3.421 1.017 2.085
H -1.851 -0.398 1.146
H -2.262 0.191 -0.462
H -0.612 1.900 -0.392

CCO[C@H]1CSCCC[C@H](C#N)C1, C10H17NOS

Vibrational wavenumbers, cm⁻¹: 42, 55, 71, 111, 128, 173, 192, 209, 224, 248, 265, 271, 311, 355, 393, 394, 444, 508, 546, 590, 627, 658, 766, 780, 814, 826, 842, 864, 898, 922, 947, 975, 1010, 1059, 1064, 1081, 1122, 1128, 1153, 1167, 1184, 1188, 1198, 1232, 1262, 1270, 1281, 1309, 1314, 1329, 1353, 1368, 1373, 1392, 1400, 1408, 1417, 1442, 1463, 1471, 1487, 1493, 1500, 1508, 1515, 1534, 2285, 2982, 2994, 3029, 3037, 3039, 3050, 3056, 3062, 3064, 3075, 3083, 3098, 3106, 3107, 3131, 3131, 3137
Zero-point energy: 684 kJ/mol
Entropy at 298.15 K (vibrations below 60 cm^-1 counted as 60): 489.8 J/(mol K)
Rotational constants (GHz): 0.777, 0.560, 0.372

30
CCO[C@H]1CSCCC[C@H](C#N)C1 C10H17NOS
C 1.001 2.729 2.675
C 1.470 1.542 1.869
O 0.348 0.712 1.621
C 0.665 -0.511 0.975
C -0.546 -1.411 1.229
S -0.647 -2.900 0.212
C -1.811 -2.392 -1.078
C -1.367 -1.339 -2.089
C -1.269 0.090 -1.534
C 0.161 0.602 -1.299
C 0.800 0.842 -2.600
N 1.299 1.003 -3.632
C 1.079 -0.310 -0.479
H 0.577 2.401 3.622
H 1.833 3.401 2.878
H 0.237 3.278 2.127
H 1.917 1.875 0.927
H 2.230 0.973 2.415
H 1.525 -0.969 1.480
H -0.510 -1.740 2.266
H -1.466 -0.842 1.113
H -2.028 -3.326 -1.597
H -2.734 -2.075 -0.589
H -0.423 -1.638 -2.549
H -2.108 -1.349 -2.891
H -1.822 0.175 -0.600
H -1.745 0.782 -2.229
H 0.094 1.568 -0.794
H 1.159 -1.289 -0.951
H 2.081 0.119 -0.497

O=C1[C@H](CCO)CC[C@H]1[N+](=O)[O-], C7H11NO4

Vibrational wavenumbers, cm⁻¹: 31, 48, 96, 113, 155, 167, 232, 266, 295, 349, 398, 414, 458, 513, 566, 600, 654, 683, 773, 796, 860, 890, 911, 930, 964, 1002, 1004, 1042, 1057, 1109, 1118, 1154, 1177, 1197, 1224, 1263, 1285, 1309, 1314, 1334, 1355, 1371, 1391, 1392, 1403, 1428, 1486, 1500, 1511, 1527, 1614, 1812, 3017, 3038, 3048, 3071, 3076, 3086, 3109, 3121, 3125, 3142, 3819
Zero-point energy: 492 kJ/mol
Entropy at 298.15 K (vibrations below 60 cm^-1 counted as 60): 442.7 J/(mol K)
Rotational constants (GHz): 1.763, 0.637, 0.584

23
O=C1[C@H](CCO)CC[C@H]1[N+](=O)[O-] C7H11NO4
O 0.144 0.585 -2.096
C -0.247 0.194 -1.029
C -0.201 0.943 0.292
C 1.116 1.684 0.485
C 2.282 0.748 0.767
O 2.297 -0.372 -0.108
C -0.607 -0.105 1.329
C -1.581 -1.022 0.574
C -0.918 -1.169 -0.786
N -1.855 -1.468 -1.902
O -1.543 -2.357 -2.676
O -2.862 -0.780 -1.978
H -1.008 1.680 0.208
H 1.034 2.402 1.304
H 1.312 2.256 -0.425
H 2.206 0.329 1.769
H 3.223 1.298 0.714
H 2.447 -0.055 -1.003
H 0.262 -0.680 1.648
H -1.065 0.336 2.212
H -1.739 -1.977 1.067
H -2.543 -0.529 0.441
H -0.152 -1.940 -0.808